Bond dissociation enthalpies of NCc1cc(C(=O)O)oc1C=O, calculated (gas phase, 298.15 K, ±0.5 kcal/mol)

bond: radicals formed | bond dissociation enthalpy (kcal/mol)
- C-H: N[CH]c1cc(C(=O)O)oc1C=O + hydrogen atom ([H]) | 71.4
- C-N: amino radical ([NH2]) + [CH2]c1cc(C(=O)O)oc1C=O | 73.0
- C-H: NCc1cc(C(=O)O)oc1[C]=O + hydrogen atom ([H]) | 92.7
- N-H: [NH]Cc1cc(C(=O)O)oc1C=O + hydrogen atom ([H]) | 99.9
- C-C: [CH2]N + O=Cc1[c]cc(C(=O)O)o1 | 105.5
- C-C: NCc1[c]oc(C(=O)O)c1 + formyl radical ([CH]=O) | 106.6
- C-O: NCc1cc([C]=O)oc1C=O + hydroxyl radical ([OH]) | 109.3
- C-C: NCc1c[c]oc1C=O + O=[C]O | 111.0
- O-H: NCc1cc(C([O])=O)oc1C=O + hydrogen atom ([H]) | 111.2
- C-H: NCc1[c]c(C(=O)O)oc1C=O + hydrogen atom ([H]) | 120.9